Binding of pairs of molecules (calculated, gas phase, best geometry found, against the relaxed molecules far apart, ±0.004 eV)

{"pair": "OCC(Cl)Cl with aniline (Nc1ccccc1)", "binding_energy_ev": 0.303}
{"pair": "methyl formate (COC=O) with indole (c1ccc2[nH]ccc2c1)", "binding_energy_ev": 0.315}
{"pair": "dimethyl ether (COC) with acetic acid (CC(=O)O)", "binding_energy_ev": 0.403}
{"pair": "hydrogen fluoride (F) with formamide (NC=O)", "binding_energy_ev": 0.569}